**Calculated effects of one substituent (gas phase, 298.15 K, ±0.6 kcal/mol)**

Bond dissociation enthalpy:

substituent,molecule,product,bond dissociation enthalpy (kcal/mol)
tert-butyl,CC(C)(C)CNC(=O)c1cccc(C(=O)O)c1,CC(C)(C)C[N]C(=O)c1cccc(C(=O)O)c1 + [H],106.1
methylthio,CSCNC(=O)c1cccc(C(=O)O)c1,CSC[N]C(=O)c1cccc(C(=O)O)c1 + [H],106.2
hydroxymethyl,O=C(O)c1cccc(C(=O)NCCO)c1,O=C(O)c1cccc(C(=O)[N]CCO)c1 + [H],106.4
H,CNC(=O)c1cccc(C(=O)O)c1,C[N]C(=O)c1cccc(C(=O)O)c1 + [H],106.4
ethyl,CCCNC(=O)c1cccc(C(=O)O)c1,CCC[N]C(=O)c1cccc(C(=O)O)c1 + [H],106.6
vinyl,C=CCNC(=O)c1cccc(C(=O)O)c1,C=CC[N]C(=O)c1cccc(C(=O)O)c1 + [H],106.7
isopropyl,CC(C)CNC(=O)c1cccc(C(=O)O)c1,CC(C)C[N]C(=O)c1cccc(C(=O)O)c1 + [H],106.7
methyl,CCNC(=O)c1cccc(C(=O)O)c1,CC[N]C(=O)c1cccc(C(=O)O)c1 + [H],106.9
carbamoyl,NC(=O)CNC(=O)c1cccc(C(=O)O)c1,NC(=O)C[N]C(=O)c1cccc(C(=O)O)c1 + [H],107.4
ethynyl,C#CCNC(=O)c1cccc(C(=O)O)c1,C#CC[N]C(=O)c1cccc(C(=O)O)c1 + [H],107.6
cyano,N#CCNC(=O)c1cccc(C(=O)O)c1,N#CC[N]C(=O)c1cccc(C(=O)O)c1 + [H],107.7
bromo,O=C(O)c1cccc(C(=O)NCBr)c1,O=C(O)c1cccc(C(=O)[N]CBr)c1 + [H],107.7
hydroxy,O=C(O)c1cccc(C(=O)NCO)c1,O=C(O)c1cccc(C(=O)[N]CO)c1 + [H],107.9
methoxy,COCNC(=O)c1cccc(C(=O)O)c1,COC[N]C(=O)c1cccc(C(=O)O)c1 + [H],107.9
methylsulfonyl,CS(=O)(=O)CNC(=O)c1cccc(C(=O)O)c1,CS(=O)(=O)C[N]C(=O)c1cccc(C(=O)O)c1 + [H],108.6
methoxycarbonyl,COC(=O)CNC(=O)c1cccc(C(=O)O)c1,COC(=O)C[N]C(=O)c1cccc(C(=O)O)c1 + [H],109.1
formyl,O=CCNC(=O)c1cccc(C(=O)O)c1,O=CC[N]C(=O)c1cccc(C(=O)O)c1 + [H],109.1
chloro,O=C(O)c1cccc(C(=O)NCCl)c1,O=C(O)c1cccc(C(=O)[N]CCl)c1 + [H],109.1
acetamido,CC(=O)NCNC(=O)c1cccc(C(=O)O)c1,CC(=O)NC[N]C(=O)c1cccc(C(=O)O)c1 + [H],109.7
nitro,O=C(O)c1cccc(C(=O)NC[N+](=O)[O-])c1,O=C(O)c1cccc(C(=O)[N]C[N+](=O)[O-])c1 + [H],110.1

Deprotonation enthalpy:

substituent,molecule,product,deprotonation enthalpy (kcal/mol)
nitro,CC(C)(C)c1cccc(NC(=O)C[N+](=O)[O-])c1,CC(C)(C)c1cccc([N-]C(=O)C[N+](=O)[O-])c1,335.2
methylsulfonyl,CC(C)(C)c1cccc(NC(=O)CS(C)(=O)=O)c1,CC(C)(C)c1cccc([N-]C(=O)CS(C)(=O)=O)c1,337.1
carbamoyl,CC(C)(C)c1cccc(NC(=O)CC(N)=O)c1,CC(C)(C)c1cccc([N-]C(=O)CC(N)=O)c1,338.8
acetamido,CC(=O)NCC(=O)Nc1cccc(C(C)(C)C)c1,CC(=O)NCC(=O)[N-]c1cccc(C(C)(C)C)c1,339.4
hydroxy,CC(C)(C)c1cccc(NC(=O)CO)c1,CC(C)(C)c1cccc([N-]C(=O)CO)c1,339.5
trifluoromethyl,CC(C)(C)c1cccc(NC(=O)CC(F)(F)F)c1,CC(C)(C)c1cccc([N-]C(=O)CC(F)(F)F)c1,339.7
hydroxymethyl,CC(C)(C)c1cccc(NC(=O)CCO)c1,CC(C)(C)c1cccc([N-]C(=O)CCO)c1,340.8
mercapto,CC(C)(C)c1cccc(NC(=O)CS)c1,CC(C)(C)c1cccc([N-]C(=O)CS)c1,341.8
chloro,CC(C)(C)c1cccc(NC(=O)CCl)c1,CC(C)(C)c1cccc([N-]C(=O)CCl)c1,344.0
methoxycarbonyl,COC(=O)CC(=O)Nc1cccc(C(C)(C)C)c1,COC(=O)CC(=O)[N-]c1cccc(C(C)(C)C)c1,344.9
fluoro,CC(C)(C)c1cccc(NC(=O)CF)c1,CC(C)(C)c1cccc([N-]C(=O)CF)c1,345.5
methylthio,CSCC(=O)Nc1cccc(C(C)(C)C)c1,CSCC(=O)[N-]c1cccc(C(C)(C)C)c1,345.9
ethynyl,C#CCC(=O)Nc1cccc(C(C)(C)C)c1,C#CCC(=O)[N-]c1cccc(C(C)(C)C)c1,346.4
vinyl,C=CCC(=O)Nc1cccc(C(C)(C)C)c1,C=CCC(=O)[N-]c1cccc(C(C)(C)C)c1,346.6
tert-butyl,CC(C)(C)CC(=O)Nc1cccc(C(C)(C)C)c1,CC(C)(C)CC(=O)[N-]c1cccc(C(C)(C)C)c1,346.6
aminomethyl,CC(C)(C)c1cccc(NC(=O)CCN)c1,CC(C)(C)c1cccc([N-]C(=O)CCN)c1,346.7
amino,CC(C)(C)c1cccc(NC(=O)CN)c1,CC(C)(C)c1cccc([N-]C(=O)CN)c1,347.0
isopropyl,CC(C)CC(=O)Nc1cccc(C(C)(C)C)c1,CC(C)CC(=O)[N-]c1cccc(C(C)(C)C)c1,347.2
ethyl,CCCC(=O)Nc1cccc(C(C)(C)C)c1,CCCC(=O)[N-]c1cccc(C(C)(C)C)c1,347.6
methyl,CCC(=O)Nc1cccc(C(C)(C)C)c1,CCC(=O)[N-]c1cccc(C(C)(C)C)c1,348.3

Oxidation of the C(=O)-H group with hydrogen peroxide with OO:

substituent,molecule,product,reaction enthalpy (kcal/mol)
propargyl,C#CCC(CC=O)CCCl,C#CCC(CCCl)CC(=O)O + O,-89.5
H,O=CCCCCCl,O=C(O)CCCCCl + O,-88.8
ethyl,CCC(CC=O)CCCl,CCC(CCCl)CC(=O)O + O,-88.8
isopropenyl,C=C(C)C(CC=O)CCCl,C=C(C)C(CCCl)CC(=O)O + O,-88.7
bromo,O=CCC(Br)CCCl,O=C(O)CC(Br)CCCl + O,-88.6
tert-butyl,CC(C)(C)C(CC=O)CCCl,CC(C)(C)C(CCCl)CC(=O)O + O,-88.6
fluoromethyl,O=CCC(CF)CCCl,O=C(O)CC(CF)CCCl + O,-88.4